Tautomeric equilibria (calculated, gas phase, 298.15 K, machine-learned potential, ±3 kJ/mol)

tautomer A	tautomer B	ΔH (A to B) (kJ/mol)	ΔG (A to B) (kJ/mol)
CC(=O)NC1CCCCCCC1	CC(O)=NC1CCCCCCC1	54	55
CC(=O)NC1CCCCCCC1	C=C(O)NC1CCCCCCC1	101	105
CC(=O)NC1CCCCCNC1	CC(O)=NC1CCCCCNC1	46	53
CC(=O)NC1CCCCCNC1	C=C(O)NC1CCCCCNC1	106	109
CC(=O)NC1CCCCCSC1(C)C#Cc1c[nH]c(C(F)F)n1	C=C(O)NC1CCCCCSC1(C)C#Cc1c[nH]c(C(F)F)n1	115	117
CC(=O)NC1CCCCCSC1(C)C#Cc1c[nH]c(C(F)F)n1	CC(O)=NC1CCCCCSC1(C)C#Cc1c[nH]c(C(F)F)n1	57	57
CC(=O)NC1CCCCCSC1(C)C#Cc1c[nH]c(C(F)F)n1	C=C(O)NC1CCCCCSC1(C)C#Cc1cnc(C(F)F)[nH]1	106	106
CC(=O)NC1CCCCCSC1(C)C#Cc1c[nH]c(C(F)F)n1	CC(O)=NC1CCCCCSC1(C)C#Cc1cnc(C(F)F)[nH]1	64	63